Computed heats of reaction (gas phase, 298.15 K, from a machine-learned potential, ±4 kJ/mol)

reaction,type,heat of reaction (kJ/mol),Gibbs energy of reaction (kJ/mol)
Cc1ccc2cccc(S)c2c1 + ClCl → Cc1ccc2cccc(S)c2c1Cl + Cl,chlorination of the aromatic ring,-87,-82
Cc1ccc2cccc(S)c2c1 + O[N+](=O)[O-] → Cc1ccc2c([N+](=O)[O-])ccc(S)c2c1 + O,nitration of the aromatic ring with nitric acid,-111,-105
Cc1ccc2cccc(S)c2c1 + ClCl → Cc1ccc2cc(Cl)cc(S)c2c1 + Cl,chlorination of the aromatic ring,-122,-120
Cc1ccc2cccc(S)c2c1 + O[N+](=O)[O-] → Cc1ccc2ccc([N+](=O)[O-])c(S)c2c1 + O,nitration of the aromatic ring with nitric acid,-116,-109
NC(=O)c1nccc(-c2ccccc2)n1 + ClCl → NC(=O)c1nccc(-c2cccc(Cl)c2)n1 + Cl,chlorination of the aromatic ring,-122,-119
NC(=O)c1nccc(-c2ccccc2)n1 + ClCl → NC(=O)c1nc(Cl)cc(-c2ccccc2)n1 + Cl,chlorination of the aromatic ring,-128,-125
NC(=O)c1nccc(-c2ccccc2)n1 + O[N+](=O)[O-] → NC(=O)c1nccc(-c2cccc([N+](=O)[O-])c2)n1 + O,nitration of the aromatic ring with nitric acid,-126,-119
NC(=O)c1nccc(-c2ccccc2)n1 + C → Cc1nccc(-c2ccccc2)n1 + NC=O,exchange of groups with methane,22,8